Molecules relaxed and distorted: computed positions (Å); atoms in the order of the SMILES, hydrogens last

C#CCC(=O)CCC(=O)COC

13.1 kcal/mol higher:
atom x y z
C1 0.061 -1.614 -4.447
C2 -0.528 -1.592 -3.371
C3 -1.167 -1.586 -2.135
C4 -0.356 -1.115 -0.970
O5 -0.377 -1.648 0.093
C6 0.563 0.080 -1.230
C7 0.933 0.734 0.090
C8 -0.309 1.370 0.737
O9 -1.348 1.386 0.183
C10 -0.150 1.931 2.105
O11 0.820 1.270 2.955
C12 0.366 0.017 3.364
H13 0.614 -1.592 -5.373
H14 -1.612 -2.554 -1.858
H15 -2.046 -0.892 -2.154
H16 1.490 -0.317 -1.718
H17 0.099 0.762 -1.944
H18 1.392 0.103 0.767
H19 1.675 1.623 -0.100
H20 -1.133 1.880 2.610
H21 0.195 2.922 2.029
H22 -0.487 0.137 4.030
H23 1.219 -0.483 3.933
H24 0.087 -0.674 2.536

Relaxed:
atom x y z
C1 0.086 -1.629 -4.455
C2 -0.512 -1.608 -3.410
C3 -1.209 -1.584 -2.128
C4 -0.337 -1.121 -0.970
O5 -0.409 -1.667 0.107
C6 0.579 0.055 -1.218
C7 0.935 0.751 0.078
C8 -0.293 1.339 0.733
O9 -1.359 1.403 0.162
C10 -0.133 1.921 2.130
O11 0.837 1.268 2.908
C12 0.371 0.007 3.362
H13 0.605 -1.652 -5.382
H14 -1.610 -2.564 -1.880
H15 -2.044 -0.880 -2.178
H16 1.473 -0.328 -1.716
H17 0.097 0.734 -1.921
H18 1.421 0.072 0.777
H19 1.641 1.568 -0.092
H20 -1.115 1.917 2.611
H21 0.193 2.957 2.018
H22 -0.498 0.133 4.013
H23 1.181 -0.445 3.925
H24 0.097 -0.647 2.530

CP(C)(=O)c1cccc(B(O)O)c1

Relaxed:
atom x y z
C1 3.000 1.113 0.215
P2 1.924 0.127 -0.838
C3 1.858 1.023 -2.398
O4 2.335 -1.286 -0.966
C5 0.275 0.293 -0.125
C6 -0.350 1.522 0.099
C7 -1.625 1.564 0.647
C8 -2.280 0.382 0.976
C9 -1.678 -0.863 0.764
B10 -2.439 -2.179 1.140
O11 -3.666 -2.064 1.718
O12 -1.949 -3.433 0.923
C13 -0.394 -0.883 0.210
H14 2.640 2.137 0.311
H15 4.002 1.119 -0.212
H16 3.039 0.652 1.200
H17 1.513 2.046 -2.256
H18 1.177 0.503 -3.067
H19 2.852 1.033 -2.841
H20 0.153 2.447 -0.156
H21 -2.108 2.516 0.817
H22 -3.273 0.417 1.404
H23 -4.050 -2.924 1.907
H24 -1.086 -3.451 0.508
H25 0.132 -1.813 0.021

40.0 kcal/mol higher:
atom x y z
C1 3.002 1.064 0.193
P2 1.918 0.157 -0.853
C3 1.911 1.083 -2.394
O4 2.362 -1.326 -0.944
C5 0.269 0.338 -0.174
C6 -0.275 1.529 0.164
C7 -1.625 1.559 0.647
C8 -2.323 0.387 0.977
C9 -1.760 -0.813 0.789
B10 -2.388 -2.139 1.197
O11 -3.688 -2.042 1.767
O12 -2.018 -3.449 0.888
C13 -0.449 -0.870 0.286
H14 2.656 2.131 0.265
H15 4.058 1.109 -0.173
H16 3.022 0.639 1.245
H17 1.503 2.065 -2.168
H18 1.136 0.473 -3.067
H19 2.887 1.110 -2.871
H20 0.113 2.495 -0.176
H21 -2.050 2.539 0.837
H22 -3.194 0.371 1.457
H23 -4.116 -3.000 1.956
H24 -1.105 -3.455 0.516
H25 0.101 -1.846 -0.039

N#CCC[C@](N)(O)OC(F)(F)F

6.5 kcal/mol higher:
atom x y z
N1 -2.115 3.699 -1.144
C2 -1.639 2.815 -0.552
C3 -0.977 1.699 0.158
C4 -0.722 0.567 -0.813
C5 -0.123 -0.619 -0.081
N6 0.206 -1.770 -0.865
O7 -1.003 -1.029 0.934
O8 1.150 -0.113 0.488
C9 2.010 -0.930 1.011
F10 2.818 -0.218 1.837
F11 1.476 -1.904 1.771
F12 2.815 -1.532 0.107
H13 -0.085 2.116 0.585
H14 -1.655 1.415 0.930
H15 -0.035 0.867 -1.570
H16 -1.626 0.233 -1.280
H17 -0.641 -2.101 -1.333
H18 0.871 -1.507 -1.641
H19 -0.684 -1.823 1.269

Relaxed:
atom x y z
N1 -2.145 3.699 -1.154
C2 -1.637 2.848 -0.559
C3 -0.996 1.746 0.157
C4 -0.704 0.581 -0.788
C5 -0.108 -0.618 -0.069
N6 0.205 -1.753 -0.888
O7 -1.001 -0.997 0.912
O8 1.123 -0.107 0.495
C9 2.021 -0.943 1.045
F10 2.808 -0.229 1.834
F11 1.463 -1.909 1.784
F12 2.795 -1.538 0.137
H13 -0.074 2.110 0.606
H14 -1.653 1.420 0.961
H15 -0.014 0.891 -1.571
H16 -1.626 0.245 -1.260
H17 -0.640 -2.098 -1.323
H18 0.875 -1.519 -1.607
H19 -0.688 -1.827 1.286